Bond lengths and angles, computed (isolated molecules, atoms numbered as in the SMILES, hydrogens last)

C[C@H]1C(/C=N/OC(=O)Nc2ncc([N+](=O)[O-])[nH]2)[C@@H]1C:

bond: length (Å)
- C1-C2: 1.503
- C2-C3: 1.533
- C3-C4: 1.465
- C4=N5: 1.276
- N5-O6: 1.425
- O6-C7: 1.357
- C7=O8: 1.205
- C7-N9: 1.360
- N9-C10: 1.378
- C10:N11: 1.319
- N11:C12: 1.368
- C12:C13: 1.367
- C13-N14: 1.416
- N14=O15: 1.224
- N14-O16: 1.229
- C13:N17: 1.373
- C3-C18: 1.507
- C18-C19: 1.504
- C18-C2: 1.491
- N17:C10: 1.345

angle: value (degrees)
- C1-C2-C3: 121.4
- C1-C2-C18: 121.1
- C3-C2-C18: 59.7
- C2-C3-C4: 120.8
- C2-C3-C18: 58.8
- C4-C3-C18: 122.6
- C3-C4-N5: 121.5
- C4-N5-O6: 108.7
- N5-O6-C7: 113.8
- O6-C7-O8: 119.0
- O6-C7-N9: 115.8
- O8-C7-N9: 125.2
- C7-N9-C10: 123.2
- N9-C10-N11: 122.6

C[C@H]1C(/C=N\OC(=O)Nc2ncc([N+](=O)[O-])[nH]2)[C@@H]1C:

bond: length (Å)
- C1-C2: 1.503
- C2-C3: 1.522
- C3-C4: 1.458
- C4=N5: 1.279
- N5-O6: 1.425
- O6-C7: 1.358
- C7=O8: 1.206
- C7-N9: 1.359
- N9-C10: 1.378
- C10:N11: 1.319
- N11:C12: 1.368
- C12:C13: 1.367
- C13-N14: 1.416
- N14=O15: 1.224
- N14-O16: 1.229
- C13:N17: 1.373
- C3-C18: 1.527
- C18-C19: 1.505
- C18-C2: 1.486
- N17:C10: 1.345

angle: value (degrees)
- C1-C2-C3: 118.5
- C1-C2-C18: 121.4
- C3-C2-C18: 61.0
- C2-C3-C4: 118.6
- C2-C3-C18: 58.3
- C4-C3-C18: 119.6
- C3-C4-N5: 128.5
- C4-N5-O6: 110.2
- N5-O6-C7: 113.5
- O6-C7-O8: 118.9
- O6-C7-N9: 115.8
- O8-C7-N9: 125.3
- C7-N9-C10: 123.2
- N9-C10-N11: 122.7

C[C@H]1[C@@H](C)[C@H]1/C=N\OC(=O)Nc1ncc([N+](=O)[O-])[nH]1:

bond: length (Å)
- C1-C2: 1.506
- C2-C3: 1.492
- C3-C4: 1.506
- C3-C5: 1.527
- C5-C6: 1.458
- C6=N7: 1.279
- N7-O8: 1.425
- O8-C9: 1.358
- C9=O10: 1.206
- C9-N11: 1.359
- N11-C12: 1.378
- C12:N13: 1.319
- N13:C14: 1.368
- C14:C15: 1.367
- C15-N16: 1.416
- N16=O17: 1.229
- N16-O18: 1.224
- C15:N19: 1.373
- C5-C2: 1.527
- N19:C12: 1.345

angle: value (degrees)
- C1-C2-C3: 123.0
- C1-C2-C5: 122.2
- C3-C2-C5: 60.8
- C2-C3-C4: 122.9
- C2-C3-C5: 60.8
- C4-C3-C5: 122.1
- C3-C5-C6: 119.4
- C3-C5-C2: 58.5
- C6-C5-C2: 119.7
- C5-C6-N7: 128.2
- C6-N7-O8: 110.3
- N7-O8-C9: 113.6
- O8-C9-O10: 118.8
- O8-C9-N11: 115.9

C[C@H]1[C@H](/C=C(/C=O)C(F)(F)/C=N\c2nc[nH]n2)CC[C@H]1C(F)(F)F:

bond: length (Å)
- C1-C2: 1.520
- C2-C3: 1.543
- C3-C4: 1.490
- C4=C5: 1.341
- C5-C6: 1.489
- C6=O7: 1.213
- C5-C8: 1.504
- C8-F9: 1.368
- C8-F10: 1.361
- C8-C11: 1.527
- C11=N12: 1.267
- N12-C13: 1.395
- C13:N14: 1.358
- N14:C15: 1.319
- C15:N16: 1.338
- N16:N17: 1.353
- C3-C18: 1.555
- C18-C19: 1.538
- C19-C20: 1.532
- C20-C21: 1.511
- C21-F22: 1.338
- C21-F23: 1.344
- C21-F24: 1.342
- C20-C2: 1.540
- N17:C13: 1.326

angle: value (degrees)
- C1-C2-C3: 113.6
- C1-C2-C20: 117.9
- C3-C2-C20: 104.6
- C2-C3-C4: 112.3
- C2-C3-C18: 105.5
- C4-C3-C18: 111.1
- C3-C4-C5: 128.4
- C4-C5-C6: 118.9
- C4-C5-C8: 122.1
- C6-C5-C8: 119.0
- C5-C6-O7: 122.8
- C5-C8-F9: 109.7
- C5-C8-F10: 110.8
- C5-C8-C11: 116.3

C[C@H]1[C@H](/C=C(\C=O)C(F)(F)/C=N\c2nc[nH]n2)CC[C@H]1C(F)(F)F:

bond: length (Å)
- C1-C2: 1.523
- C2-C3: 1.547
- C3-C4: 1.499
- C4=C5: 1.342
- C5-C6: 1.483
- C6=O7: 1.213
- C5-C8: 1.504
- C8-F9: 1.360
- C8-F10: 1.375
- C8-C11: 1.524
- C11=N12: 1.270
- N12-C13: 1.389
- C13:N14: 1.365
- N14:C15: 1.315
- C15:N16: 1.344
- N16:N17: 1.345
- C3-C18: 1.541
- C18-C19: 1.547
- C19-C20: 1.537
- C20-C21: 1.503
- C21-F22: 1.336
- C21-F23: 1.349
- C21-F24: 1.345
- C20-C2: 1.536
- N17:C13: 1.328

angle: value (degrees)
- C1-C2-C3: 110.6
- C1-C2-C20: 115.1
- C3-C2-C20: 100.6
- C2-C3-C4: 110.5
- C2-C3-C18: 103.9
- C4-C3-C18: 111.6
- C3-C4-C5: 126.3
- C4-C5-C6: 123.8
- C4-C5-C8: 121.1
- C6-C5-C8: 114.9
- C5-C6-O7: 124.0
- C5-C8-F9: 110.5
- C5-C8-F10: 107.9
- C5-C8-C11: 118.0

C[C@H]1[C@@H](/C=N/O)CN[C@H]1O:

bond: length (Å)
- C1-C2: 1.518
- C2-C3: 1.548
- C3-C4: 1.492
- C4=N5: 1.273
- N5-O6: 1.406
- C3-C7: 1.553
- C7-N8: 1.476
- N8-C9: 1.448
- C9-O10: 1.415
- C9-C2: 1.525

angle: value (degrees)
- C1-C2-C3: 115.9
- C1-C2-C9: 115.8
- C3-C2-C9: 102.7
- C2-C3-C4: 113.3
- C2-C3-C7: 103.7
- C4-C3-C7: 111.3
- C3-C4-N5: 119.1
- C4-N5-O6: 110.6
- C3-C7-N8: 107.7
- C7-N8-C9: 106.4
- N8-C9-O10: 109.3
- N8-C9-C2: 106.1
- O10-C9-C2: 108.0